Vibrations of O/N=C\[C@@H]1CCCCS1, C6H11NOS (computed, gas phase, harmonic)

Harmonic vibrations (cm^-1): 46, 88, 171, 207, 237, 316, 345, 380, 394, 426, 504, 574, 633, 697, 777, 835, 848, 886, 899, 919, 953, 980, 1038, 1078, 1102, 1130, 1137, 1198, 1237, 1263, 1293, 1312, 1334, 1340, 1376, 1383, 1394, 1394, 1470, 1480, 1488, 1498, 1703, 3022, 3031, 3033, 3038, 3065, 3076, 3083, 3088, 3108, 3172, 3844
Zero-point energy: 445 kJ/mol
Entropy at 298.15 K (vibrations below 60 cm^-1 counted as 60): 393.7 J/(mol K)
Rotational constants (GHz): 2.501, 0.920, 0.747